Bond strengths, computed (gas phase, 298.15 K, some bonds left out, ±0.4 kcal/mol)

C#CNC(=O)NN(C)C:

| bond | radicals formed | bond dissociation enthalpy (kcal/mol) |
| --- | --- | --- |
| C-N | [C]#C + CN(C)NC([NH])=O | 124.2 |
| C-N | C#C[NH] + CN(C)N[C]=O | 77.5 |
| C-N | C#CN[C]=O + CN(C)[NH] | 79.2 |
| N-N | C#CNC([NH])=O + C[N]C | 70.5 |
| C-N | C#CNC(=O)N[N]C + [CH3] | 65.1 |
| C-H | [C]#CNC(=O)NN(C)C + [H] | 121.1 |
| N-H | C#C[N]C(=O)NN(C)C + [H] | 92.1 |
| N-H | C#CNC(=O)[N]N(C)C + [H] | 83.1 |
| C-H | C#CNC(=O)NN([CH2])C + [H] | 95.7 |

C=CCNC(=O)NCF:

| bond | radicals formed | bond dissociation enthalpy (kcal/mol) |
| --- | --- | --- |
| C-C | [CH]=C + [CH2]NC(=O)NCF | 94.8 |
| C-N | [CH2]C=C + [NH]C(=O)NCF | 77.5 |
| C-N | C=CC[NH] + O=[C]NCF | 96.2 |
| C-N | C=CCN[C]=O + [NH]CF | 94.1 |
| C-N | C=CCNC([NH])=O + [CH2]F | 96.9 |
| C-F | [CH2]NC(=O)NCC=C + [F] | 111.3 |
| C-H | [CH]=CCNC(=O)NCF + [H] | 111.6 |
| C-H | C=[C]CNC(=O)NCF + [H] | 109.2 |
| C-H | C=C[CH]NC(=O)NCF + [H] | 79.9 |
| N-H | C=CC[N]C(=O)NCF + [H] | 105.2 |
| N-H | C=CCNC(=O)[N]CF + [H] | 104.6 |
| C-H | C=CCNC(=O)N[CH]F + [H] | 99.0 |

C=CCNC(N)=O:

| bond | radicals formed | bond dissociation enthalpy (kcal/mol) |
| --- | --- | --- |
| C-C | [CH]=C + [CH2]NC(N)=O | 94.1 |
| C-N | [CH2]C=C + [NH]C(N)=O | 76.9 |
| C-N | C=CC[NH] + N[C]=O | 94.6 |
| C-N | C=CCN[C]=O + [NH2] | 96.8 |
| C-H | [CH]=CCNC(N)=O + [H] | 110.9 |
| C-H | C=[C]CNC(N)=O + [H] | 109.1 |
| C-H | C=C[CH]NC(N)=O + [H] | 79.5 |
| N-H | C=CC[N]C(N)=O + [H] | 103.9 |
| N-H | C=CCNC([NH])=O + [H] | 107.7 |

C=CNC(=O)NBr:

| bond | radicals formed | bond dissociation enthalpy (kcal/mol) |
| --- | --- | --- |
| C-N | [CH]=C + [NH]C(=O)NBr | 108.9 |
| C-N | C=CN[C]=O + [NH]Br | 83.4 |
| Br-N | C=CNC([NH])=O + [Br] | 51.6 |
| C-H | [CH]=CNC(=O)NBr + [H] | 114.7 |
| C-H | C=[C]NC(=O)NBr + [H] | 110.9 |
| N-H | C=C[N]C(=O)NBr + [H] | 92.4 |
| N-H | C=CNC(=O)[N]Br + [H] | 94.1 |

C=CNC(=O)NC#N:

| bond | radicals formed | bond dissociation enthalpy (kcal/mol) |
| --- | --- | --- |
| C-N | [CH]=C + N#CNC([NH])=O | 111.3 |
| C-N | C=C[NH] + N#CN[C]=O | 88.2 |
| C-N | C=CN[C]=O + N#C[NH] | 85.3 |
| C-N | C=CNC([NH])=O + [C]#N | 116.3 |
| C-H | [CH]=CNC(=O)NC#N + [H] | 113.2 |
| C-H | C=[C]NC(=O)NC#N + [H] | 112.3 |
| N-H | C=C[N]C(=O)NC#N + [H] | 93.7 |
| N-H | C=CNC(=O)[N]C#N + [H] | 99.4 |

C=CNC(=O)NN:

| bond | radicals formed | bond dissociation enthalpy (kcal/mol) |
| --- | --- | --- |
| C-N | [CH]=C + [NH]C(=O)NN | 106.8 |
| C-N | C=C[NH] + NN[C]=O | 82.4 |
| C-N | C=CN[C]=O + [NH]N | 79.6 |
| N-N | C=CNC([NH])=O + [NH2] | 72.4 |
| C-H | [CH]=CNC(=O)NN + [H] | 112.9 |
| C-H | C=[C]NC(=O)NN + [H] | 109.3 |
| N-H | C=C[N]C(=O)NN + [H] | 90.6 |
| N-H | C=CNC(=O)[N]N + [H] | 78.2 |
| N-H | C=CNC(=O)N[NH] + [H] | 82.2 |